**Conformers, calculated (gas phase, atoms numbered as in the SMILES, hydrogens last, ±0.4 kJ/mol)**

**C[C@@H](O)C(=O)OCO**

conformer: shape | relative energy (kJ/mol)
1: C1-C2-O3-H13 120°; C1-C2-C4-O5 -117°; C2-C4-O6-C7 -180°; C4-O6-C7-O8 67°; O6-C7-O8-H16 -75°; hydrogen bond O3-H···O5 2.06 Å; hydrogen bond O8-H···O5 2.24 Å | 0.00
2: C1-C2-O3-H13 166°; C1-C2-C4-O5 33°; C2-C4-O6-C7 -179°; C4-O6-C7-O8 68°; O6-C7-O8-H16 -74°; hydrogen bond O8-H···O5 2.21 Å | 8.07
3: C1-C2-O3-H13 77°; C1-C2-C4-O5 82°; C2-C4-O6-C7 178°; C4-O6-C7-O8 -68°; O6-C7-O8-H16 74°; hydrogen bond O8-H···O5 2.23 Å | 8.20
4: C1-C2-O3-H13 82°; C1-C2-C4-O5 81°; C2-C4-O6-C7 176°; C4-O6-C7-O8 68°; O6-C7-O8-H16 -74°; hydrogen bond O8-H···O5 2.22 Å | 9.79
5: C1-C2-O3-H13 117°; C1-C2-C4-O5 -115°; C2-C4-O6-C7 -179°; C4-O6-C7-O8 -179°; O6-C7-O8-H16 72°; hydrogen bond O3-H···O5 2.06 Å | 14.21

**C[C@@H](O)C(=O)OCS**

1: C1-C2-O3-H13 120°; C1-C2-C4-O5 -118°; C2-C4-O6-C7 -178°; C4-O6-C7-S8 77°; O6-C7-S8-H16 -80°; hydrogen bond O3-H···O5 2.06 Å | 0.00
2: C1-C2-O3-H13 123°; C1-C2-C4-O5 -120°; C2-C4-O6-C7 179°; C4-O6-C7-S8 -77°; O6-C7-S8-H16 80°; hydrogen bond O3-H···O5 2.06 Å | 0.51
3: C1-C2-O3-H13 73°; C1-C2-C4-O5 82°; C2-C4-O6-C7 174°; C4-O6-C7-S8 -77°; O6-C7-S8-H16 80° | 8.44
4: C1-C2-O3-H13 120°; C1-C2-C4-O5 -118°; C2-C4-O6-C7 -179°; C4-O6-C7-S8 171°; O6-C7-S8-H16 75°; hydrogen bond O3-H···O5 2.06 Å | 9.33
5: C1-C2-O3-H13 78°; C1-C2-C4-O5 88°; C2-C4-O6-C7 179°; C4-O6-C7-S8 78°; O6-C7-S8-H16 -79° | 10.57